Effects of one substituent, computed (isolated molecules, 298.15 K, from a machine-learned potential, ±0.5 kcal/mol)

Bond dissociation enthalpy

substituent	molecule	product	bond dissociation enthalpy (kcal/mol)
methylthio	CSC1CCN(c2ccccc2)C1	CSC1[CH]N(c2ccccc2)CC1 + [H]	87.2
chloro	ClC1CCN(c2ccccc2)C1	ClC1[CH]N(c2ccccc2)CC1 + [H]	85.7
ethynyl	C#CC1CCN(c2ccccc2)C1	C#CC1[CH]N(c2ccccc2)CC1 + [H]	89.9
dimethylamino	CN(C)C1CCN(c2ccccc2)C1	CN(C)C1[CH]N(c2ccccc2)CC1 + [H]	89.7
trifluoromethyl	FC(F)(F)C1CCN(c2ccccc2)C1	FC(F)(F)C1[CH]N(c2ccccc2)CC1 + [H]	88.5

substituent	molecule	product	bond dissociation enthalpy (kcal/mol)
ethyl	CCc1cnc(NC(C)=O)nc1	CCc1[c]nc(NC(C)=O)nc1 + [H]	106.3
phenyl	CC(=O)Nc1ncc(-c2ccccc2)cn1	CC(=O)Nc1n[c]c(-c2ccccc2)cn1 + [H]	106.6
methyl	CC(=O)Nc1ncc(C)cn1	CC(=O)Nc1n[c]c(C)cn1 + [H]	106.3
methoxycarbonyl	COC(=O)c1cnc(NC(C)=O)nc1	COC(=O)c1[c]nc(NC(C)=O)nc1 + [H]	108.0
H	CC(=O)Nc1ncccn1	CC(=O)Nc1n[c]ccn1 + [H]	106.9

Deprotonation enthalpy

substituent	molecule	product	deprotonation enthalpy (kcal/mol)
methylsulfonyl	CS(=O)(=O)CNC(=O)NCC#N	CS(=O)(=O)CNC(=O)[N-]CC#N	331.3
cyano	N#CCNC(=O)NCC#N	N#CC[N-]C(=O)NCC#N	334.2
fluoro	N#CCNC(=O)NCF	N#CC[N-]C(=O)NCF	338.7
phenyl	N#CCNC(=O)NCc1ccccc1	N#CC[N-]C(=O)NCc1ccccc1	342.8
isopropyl	CC(C)CNC(=O)NCC#N	CC(C)CNC(=O)[N-]CC#N	344.6